Tautomers, calculated (gas phase, 298.15 K, from a machine-learned potential, ±0.7 kcal/mol):

{"tautomer_a": "CN(C)c1ccc2c(S)c[nH]c2c1", "tautomer_b": "CN(C)c1ccc2c(c1)NCC2=S", "delta_h_a_to_b_kcal_per_mol": 5.1, "delta_g_a_to_b_kcal_per_mol": 5.0}
{"tautomer_a": "CN(C)c1ccc2c(S)c[nH]c2c1", "tautomer_b": "CN(C)c1ccc2c(c1)=NCC=2S", "delta_h_a_to_b_kcal_per_mol": 21.4, "delta_g_a_to_b_kcal_per_mol": 21.0}
{"tautomer_a": "COC(=O)c1c[nH]c2cc(Br)ccc12", "tautomer_b": "COC(O)=C1C=Nc2cc(Br)ccc21", "delta_h_a_to_b_kcal_per_mol": 29.9, "delta_g_a_to_b_kcal_per_mol": 29.5}
{"tautomer_a": "COC(=O)c1c[nH]c2cc(Br)ccc12", "tautomer_b": "COC(=O)C1C=Nc2cc(Br)ccc21", "delta_h_a_to_b_kcal_per_mol": 16.5, "delta_g_a_to_b_kcal_per_mol": 16.4}
{"tautomer_a": "COC(=O)c1c[nH]c2cc(C#N)ccc12", "tautomer_b": "COC(O)=C1C=Nc2cc(C#N)ccc21", "delta_h_a_to_b_kcal_per_mol": 29.8, "delta_g_a_to_b_kcal_per_mol": 29.6}
{"tautomer_a": "COC(=O)c1c[nH]c2cc(C#N)ccc12", "tautomer_b": "COC(=O)C1C=Nc2cc(C#N)ccc21", "delta_h_a_to_b_kcal_per_mol": 17.2, "delta_g_a_to_b_kcal_per_mol": 17.2}
{"tautomer_a": "COC(=O)c1c[nH]c2cc(C(C)(C)C)ccc12", "tautomer_b": "COC(=O)C1C=Nc2cc(C(C)(C)C)ccc21", "delta_h_a_to_b_kcal_per_mol": 16.1, "delta_g_a_to_b_kcal_per_mol": 16.1}
{"tautomer_a": "COC(=O)c1c[nH]c2cc(C(C)(C)C)ccc12", "tautomer_b": "COC(O)=C1C=Nc2cc(C(C)(C)C)ccc21", "delta_h_a_to_b_kcal_per_mol": 30.1, "delta_g_a_to_b_kcal_per_mol": 29.7}
{"tautomer_a": "COC(=O)c1c[nH]c2cc(C(C)=O)ccc12", "tautomer_b": "C=C(O)c1ccc2c(c1)N=CC2=C(O)OC", "delta_h_a_to_b_kcal_per_mol": 43.3, "delta_g_a_to_b_kcal_per_mol": 43.2}
{"tautomer_a": "COC(=O)c1c[nH]c2cc(C(C)=O)ccc12", "tautomer_b": "C=C(O)C1C=CC2=C(C(=O)OC)C=NC2=C1", "delta_h_a_to_b_kcal_per_mol": 47.9, "delta_g_a_to_b_kcal_per_mol": 47.9}
{"tautomer_a": "COC(=O)c1c[nH]c2cc(C(C)=O)ccc12", "tautomer_b": "C=C(O)c1ccc2c(C(=O)OC)c[nH]c2c1", "delta_h_a_to_b_kcal_per_mol": 13.0, "delta_g_a_to_b_kcal_per_mol": 13.3}
{"tautomer_a": "COC(=O)c1c[nH]c2cc(C(C)=O)ccc12", "tautomer_b": "C=C(O)c1ccc2c(c1)N=CC2C(=O)OC", "delta_h_a_to_b_kcal_per_mol": 29.8, "delta_g_a_to_b_kcal_per_mol": 29.9}
{"tautomer_a": "COC(=O)c1c[nH]c2cc(C(C)C)ccc12", "tautomer_b": "COC(O)=C1C=Nc2cc(C(C)C)ccc21", "delta_h_a_to_b_kcal_per_mol": 30.0, "delta_g_a_to_b_kcal_per_mol": 29.6}
{"tautomer_a": "COC(=O)c1c[nH]c2cc(C(C)C)ccc12", "tautomer_b": "COC(=O)C1C=Nc2cc(C(C)C)ccc21", "delta_h_a_to_b_kcal_per_mol": 15.9, "delta_g_a_to_b_kcal_per_mol": 15.8}
{"tautomer_a": "COC(=O)c1c[nH]c2cc(C)ccc12", "tautomer_b": "COC(O)=C1C=Nc2cc(C)ccc21", "delta_h_a_to_b_kcal_per_mol": 30.1, "delta_g_a_to_b_kcal_per_mol": 29.7}
{"tautomer_a": "COC(=O)c1c[nH]c2cc(C)ccc12", "tautomer_b": "COC(=O)C1C=Nc2cc(C)ccc21", "delta_h_a_to_b_kcal_per_mol": 16.0, "delta_g_a_to_b_kcal_per_mol": 15.9}
{"tautomer_a": "COC(=O)c1c[nH]c2cc(F)ccc12", "tautomer_b": "COC(O)=C1C=Nc2cc(F)ccc21", "delta_h_a_to_b_kcal_per_mol": 30.1, "delta_g_a_to_b_kcal_per_mol": 29.9}
{"tautomer_a": "COC(=O)c1c[nH]c2cc(F)ccc12", "tautomer_b": "COC(=O)C1C=Nc2cc(F)ccc21", "delta_h_a_to_b_kcal_per_mol": 16.1, "delta_g_a_to_b_kcal_per_mol": 16.0}